**Bonds broken and formed (computed, isolated molecules, 298.15 K, bond dissociation enthalpies in kcal/mol, machine-learned potential, ±0.6 kcal/mol)**

NC(CO)C(=O)OCO + chloromethane, CCl → methanol, CO + NC(CCl)C(=O)OCO: ΔH 3.5 kcal/mol
  broken: O-C in NC(CO)C(=O)OCO 96.9, C-Cl in chloromethane, CCl 83.6
  formed: O-C in methanol, CO 91.8, C-Cl in NC(CCl)C(=O)OCO 85.2

NC(CO)C(=O)OC[N+](=O)[O-] + methane, C → CC(N)CO + O=COC[N+](=O)[O-]: ΔH 9.5 kcal/mol
  broken: C-C in NC(CO)C(=O)OC[N+](=O)[O-] 91.3, C-H in methane, C 104.7
  formed: C-C in CC(N)CO 84.8, C-H in O=COC[N+](=O)[O-] 101.7

NC(Cc1ccccc1)C(=O)OCBr + methane, C → ethylbenzene, CCc1ccccc1 + NCC(=O)OCBr: ΔH 6.3 kcal/mol
  broken: C-C in NC(Cc1ccccc1)C(=O)OCBr 58.8, C-H in methane, C 104.7
  formed: C-C in ethylbenzene, CCc1ccccc1 77.5, C-H in NCC(=O)OCBr 79.7

NC(Cc1ccccc1)C(=O)OCCO + bromine, BrBr → BrCc1ccccc1 + NC(Br)C(=O)OCCO: ΔH -6.8 kcal/mol
  broken: C-C in NC(Cc1ccccc1)C(=O)OCCO 60.2, Br-Br in bromine, BrBr 46.0
  formed: C-Br in BrCc1ccccc1 58.5, C-Br in NC(Br)C(=O)OCCO 54.5